Reaction thermochemistry, computed (gas phase, 298.15 K, ±3 kJ/mol)

{"reaction": "COc1cnc(Br)nc1 + hydrogen chloride, Cl → COc1cnc(Cl)nc1 + hydrogen bromide, Br", "type": "exchange of bromine for chlorine", "delta_h_kj_per_mol": 1.0}
{"reaction": "COc1cnc(Br)nc1 + chlorine, ClCl → ClCOc1cnc(Br)nc1 + hydrogen chloride, Cl", "type": "chlorination of a saturated carbon", "delta_h_kj_per_mol": -121.4}
{"reaction": "COc1cnc(Br)nc1 + nitric acid, O[N+](=O)[O-] → COc1cnc(Br)nc1[N+](=O)[O-] + water, O", "type": "nitration of the aromatic ring with nitric acid", "delta_h_kj_per_mol": -91.7}
{"reaction": "COc1cnc(Br)nc1 + chlorine, ClCl → COc1cnc(Br)nc1Cl + hydrogen chloride, Cl", "type": "chlorination of the aromatic ring", "delta_h_kj_per_mol": -121.3}